Isomers (computed, gas phase, 298.15 K)

**C11H17N3O2S2 (±0.012 eV)**

isomer: ΔH relative to the lowest isomer listed (eV)
- N#C[C@@H]1CCN(C(=O)[C@@]2(CO)CCN[C@@H](S)C2)S1: 0.000
- N#C[C@@H]1CCN(C(=O)[C@@]2(CO)CCN[C@H](S)C2)S1: 0.101
- N#C[C@@H]1CCN(C(=O)[C@]2(CO)CCN[C@H](S)C2)S1: 0.004
- N#C[C@@H]1CCN(C(=O)[C@]2(CO)CCN[C@@H](S)C2)S1: 0.081

**C9H11BrO (±0.02 eV)**

- Br[C@@H](CC1CC1)c1ccco1: 1.344
- OCCCc1cccc(Br)c1: 0.000

**C16H16O (±0.03 eV)**

- Cc1ccc(C/C=C\Oc2ccccc2)cc1: 1.139
- C=C(C)c1cccc(-c2ccc(OC)cc2)c1: 1.022
- CCC(=O)c1cccc(Cc2ccccc2)c1: 0.140
- CC(=O)Cc1cccc(-c2ccc(C)cc2)c1: 0.000
- C(=C\Cc1ccccc1)/COc1ccccc1: 1.289

**C13H9Cl2N3O2 (±0.013 eV)**

- C#Cc1c(Cl)cc([C@@H](O)Cl)c(N)c1/C=N\c1cocn1: 0.396
- C#Cc1c(Cl)cc([C@@H](O)Cl)c(N)c1/C=N/c1cocn1: 0.000

**C13H22BN3O6 (±0.04 eV)**

- N#COB(OC(N)=O)[C@@H]1O[C@@H]([C@H](CCO)[C@H]2CCCO2)C[C@H]1N: 1.282
- CC(=O)Nc1onc([C@@](CO)(CB(O)O)C(N)=O)c1C(C)(C)C: 0.000

**C6H14F2Si (±0.018 eV)**

- C[Si](C)(C)C[C@@H](F)CF: 0.325
- C[Si](C)(C)CCC(F)F: 0.000

**C13H23N6O2PS (±0.014 eV)**

- CC(=O)C[P@@](c1ncncc1NN)[C@@H](N)OC[C@H]1CS[C@@H](C)N1: 0.100
- CC(=O)C[P@@](c1ncncc1NN)[C@@H](N)OC[C@H]1CS[C@H](C)N1: 0.000
- CC(=O)C[P@@](c1ncncc1NN)[C@@H](N)OC[C@@H]1CS[C@H](C)N1: 0.013
- CC(=O)C[P@@](c1ncncc1NN)[C@@H](N)OC[C@@H]1CS[C@@H](C)N1: 0.284

**C13H18FNO2S (±0.012 eV)**

- C[C@@H]1CSC[C@]2(Oc3cocc3F)CNCC[C@@H]12: 0.067
- C[C@@H]1CSC[C@]2(Oc3cocc3F)CNCC[C@H]12: 0.259
- C[C@@H]1CSC[C@@]2(Oc3cocc3F)CNCC[C@H]12: 0.000
- C[C@@H]1CSC[C@@]2(Oc3cocc3F)CNCC[C@@H]12: 0.191